Distorted molecules: computed forces (eV/Å, ±0.009) and positions (Å); atoms in the order of the SMILES, hydrogens last

**C=C(C)/C(O)=C/C(=O)C[N+](=O)[O-]**

Energy above the relaxed shape: 1.711 eV

atom Fx Fy Fz x y z
C1 0.039 -0.064 0.015 1.623 2.208 -1.871
C2 -0.120 -0.066 0.082 0.686 1.626 -1.110
C3 -0.016 0.022 0.018 -0.610 2.300 -0.770
C4 1.424 -0.088 -0.648 0.928 0.276 -0.583
O5 -0.683 0.734 -0.014 2.095 -0.262 -0.894
C6 -2.741 3.419 -0.308 0.007 -0.393 0.184
C7 9.637 -6.881 -1.362 0.087 -1.585 0.713
O8 -4.638 2.791 0.896 1.356 -2.306 0.447
C9 -1.731 0.139 0.748 -0.713 -2.471 1.511
N10 -0.989 -0.401 0.716 -1.951 -1.691 1.758
O11 0.013 0.091 -0.049 -1.971 -0.971 2.744
O12 -0.020 0.090 -0.078 -2.845 -1.786 0.932
H13 0.000 0.004 -0.001 2.547 1.702 -2.102
H14 -0.014 0.018 -0.004 1.467 3.200 -2.269
H15 -0.008 0.001 -0.012 -0.728 2.407 0.309
H16 0.001 0.005 0.002 -1.463 1.731 -1.139
H17 0.001 -0.002 -0.005 -0.641 3.290 -1.216
H18 -0.355 -0.770 0.539 2.115 -1.158 -0.474
H19 -0.102 0.741 -0.299 -0.934 0.078 0.412
H20 0.167 0.126 -0.093 -0.270 -2.697 2.475
H21 0.132 0.089 -0.141 -0.997 -3.375 0.984

**CO/C=N/C(=O)C[Si](C)(C)C**

Energy above the relaxed shape: 0.772 eV

atom Fx Fy Fz x y z
C1 0.642 2.070 -0.795 1.658 0.938 -3.584
O2 -0.685 -0.557 0.549 2.792 1.208 -2.720
C3 -0.133 0.676 -2.224 2.584 0.880 -1.417
N4 -0.473 -0.219 0.485 1.513 0.375 -0.995
C5 2.839 3.096 1.413 1.478 0.150 0.405
O6 -1.518 -1.655 -2.388 2.048 0.913 1.248
C7 -1.509 -2.259 2.267 0.736 -0.981 0.803
Si8 0.785 0.053 -0.336 -1.099 -0.488 1.188
C9 0.859 0.834 -1.104 -1.170 0.640 2.672
C10 -2.356 1.805 0.306 -2.043 -2.050 1.522
C11 -3.317 -0.758 -0.667 -1.709 0.376 -0.325
H12 0.137 -0.258 0.922 1.933 1.286 -4.608
H13 -0.512 -0.916 0.273 1.467 -0.101 -3.631
H14 0.099 -0.724 0.049 0.818 1.573 -3.266
H15 0.963 0.125 0.929 3.432 1.154 -0.859
H16 0.119 0.307 -0.151 0.684 -1.816 0.101
H17 -0.259 0.336 -0.939 1.122 -1.356 1.793
H18 0.079 -0.401 0.798 -0.795 0.141 3.536
H19 -0.312 0.049 0.188 -2.172 1.008 2.828
H20 -0.509 -0.578 0.042 -0.495 1.515 2.509
H21 0.070 -0.763 -1.174 -2.112 -2.713 0.707
H22 0.251 -0.544 1.078 -1.617 -2.574 2.334
H23 1.934 -0.582 -0.132 -3.148 -1.748 1.759
H24 0.441 0.679 0.964 -1.741 -0.270 -1.253
H25 1.997 -0.130 -0.239 -2.862 0.558 -0.138
H26 0.370 0.318 -0.113 -1.289 1.339 -0.544

**Cc1ccc(C[C@H](C=O)C2CCC2)cc1**

Energy above the relaxed shape: 0.593 eV

atom Fx Fy Fz x y z
C1 0.016 0.325 0.015 3.161 1.734 2.994
C2 2.626 0.033 -0.109 2.047 1.606 1.983
C3 -1.665 -0.185 -1.131 2.364 1.288 0.668
C4 0.031 0.562 3.077 1.306 1.164 -0.268
C5 1.281 0.050 -0.624 -0.036 1.346 0.120
C6 -0.913 1.807 -0.807 -1.109 1.173 -0.898
C7 0.867 -0.825 -0.273 -1.820 -0.160 -0.819
C8 -1.692 -0.105 2.717 -2.578 -0.262 0.433
O9 0.130 1.032 -1.390 -2.483 -1.136 1.294
C10 -1.841 0.757 -2.012 -0.876 -1.346 -1.005
C11 1.423 -0.764 1.560 -1.495 -2.726 -1.221
C12 0.981 0.461 0.215 -0.393 -3.036 -2.238
C13 -0.294 -0.539 -0.475 -0.175 -1.480 -2.379
C14 -0.419 0.072 0.181 -0.288 1.705 1.430
C15 -2.649 0.590 2.077 0.765 1.830 2.335
H16 -0.180 -0.031 -0.161 3.228 2.734 3.432
H17 0.120 -0.287 0.237 2.980 1.058 3.817
H18 -0.129 -0.149 0.025 4.136 1.527 2.552
H19 0.168 0.050 0.197 3.371 1.121 0.322
H20 0.470 -0.565 -2.340 1.527 0.933 -1.240
H21 0.594 -0.817 0.006 -1.867 2.004 -0.771
H22 -0.020 -0.348 0.827 -0.737 1.342 -1.938
H23 -0.395 -0.022 -0.562 -2.571 -0.175 -1.593
H24 0.983 -0.872 -0.468 -3.360 0.575 0.631
H25 1.624 -0.127 1.743 -0.201 -1.366 -0.229
H26 -1.954 0.316 -0.874 -2.412 -2.702 -1.699
H27 0.130 0.127 -0.566 -1.594 -3.339 -0.307
H28 -0.097 -0.009 -0.086 0.477 -3.474 -1.741
H29 -0.153 0.040 -0.072 -0.614 -3.620 -3.124
H30 -0.502 -0.163 0.021 0.852 -1.096 -2.507
H31 0.511 -0.004 0.480 -0.842 -1.112 -3.191
H32 0.407 -0.054 0.076 -1.321 1.895 1.733
H33 0.541 -0.356 -1.502 0.496 2.104 3.408